## Proton affinities of CC(C)n1nnc(Cl)n1 (computed, gas phase, 298.15 K, ±0.5 kcal/mol)

ion formed: atom | proton affinity (kcal/mol)
CC(C)n1n[nH+]c(Cl)n1: N | 206.5
CC(C)n1nc(Cl)n[nH+]1: N | 192.8
CC(C)n1nnc(Cl)[nH+]1: N | 192.1